Bonds broken and formed (calculated, gas phase, 298.15 K, bond dissociation enthalpies in kJ/mol, from a machine-learned potential, ±3 kJ/mol)

CC(C)c1ncc(Cc2ccccc2)cn1 + [H][H] → CCC + c1ccc(Cc2cncnc2)cc1
Broken: C-C in CC(C)c1ncc(Cc2ccccc2)cn1 421, H-H in [H][H] 435
Formed: C-H in CCC 412, C-H in c1ccc(Cc2cncnc2)cc1 457
ΔH = 856 - 869 = -13 kJ/mol

CC(=O)C(CO)COc1ccccc1 + S → Sc1ccccc1 + CC(=O)C(CO)CO
Broken: C-O in CC(=O)C(CO)COc1ccccc1 422, S-H in S 380
Formed: C-S in Sc1ccccc1 366, O-H in CC(=O)C(CO)CO 451
ΔH = 802 - 817 = -15 kJ/mol